## Bond lengths and angles, computed (isolated molecules, atoms numbered as in the SMILES, hydrogens last)

### C=C(C)/C(Cc1ccc(C#N)cc1)=N/C

bond: length (Å)
C1=C2: 1.340
C2-C3: 1.499
C2-C4: 1.481
C4-C5: 1.513
C5-C6: 1.512
C6:C7: 1.394
C7:C8: 1.388
C8:C9: 1.395
C9-C10: 1.434
C10#N11: 1.158
C9:C12: 1.396
C12:C13: 1.386
C4=N14: 1.280
N14-C15: 1.454
C13:C6: 1.396
C1-H16: 1.081
C1-H17: 1.080
C3-H18: 1.088
C3-H19: 1.089
C3-H20: 1.088
C5-H21: 1.089
C5-H22: 1.090
C7-H23: 1.082
C8-H24: 1.080
C12-H25: 1.080
C13-H26: 1.082
C15-H27: 1.092
C15-H28: 1.086
C15-H29: 1.093

angle: value (degrees)
C1-C2-C3: 121.6
C1-C2-C4: 121.5
C3-C2-C4: 116.9
C2-C4-C5: 118.6
C2-C4-N14: 116.9
C5-C4-N14: 124.5
C4-C5-C6: 113.4
C5-C6-C7: 121.4
C5-C6-C13: 119.8
C7-C6-C13: 118.8
C6-C7-C8: 120.8
C7-C8-C9: 119.8
C8-C9-C10: 120.1
C8-C9-C12: 120.0

### O=C(O)c1ncnnc1C(=O)OC(F)(F)F

bond: length (Å)
O1=C2: 1.199
C2-O3: 1.329
C2-C4: 1.505
C4:N5: 1.321
N5:C6: 1.336
C6:N7: 1.329
N7:N8: 1.329
N8:C9: 1.330
C9-C10: 1.503
C10=O11: 1.187
C10-O12: 1.367
O12-C13: 1.381
C13-F14: 1.318
C13-F15: 1.316
C13-F16: 1.320
C9:C4: 1.395
O3-H17: 0.971
C6-H18: 1.080

angle: value (degrees)
O1-C2-O3: 124.2
O1-C2-C4: 121.5
O3-C2-C4: 114.4
C2-C4-N5: 117.6
C2-C4-C9: 122.0
N5-C4-C9: 120.3
C4-N5-C6: 115.4
N5-C6-N7: 126.1
C6-N7-N8: 118.4
N7-N8-C9: 118.7
N8-C9-C10: 115.0
N8-C9-C4: 121.1
C10-C9-C4: 123.8
C9-C10-O11: 124.4

### CC(C)(C)c1cc(N)cc(N)n1

bond: length (Å)
C1-C2: 1.525
C2-C3: 1.531
C2-C4: 1.531
C2-C5: 1.522
C5:C6: 1.384
C6:C7: 1.403
C7-N8: 1.385
C7:C9: 1.385
C9:C10: 1.398
C10-N11: 1.385
C10:N12: 1.329
N12:C5: 1.345
C1-H13: 1.090
C1-H14: 1.090
C1-H15: 1.091
C3-H16: 1.091
C3-H17: 1.088
C3-H18: 1.091
C4-H19: 1.091
C4-H20: 1.091
C4-H21: 1.088
C6-H22: 1.079
N8-H23: 1.005
N8-H24: 1.005
C9-H25: 1.082
N11-H26: 1.005
N11-H27: 1.006

angle: value (degrees)
C1-C2-C3: 109.0
C1-C2-C4: 109.0
C1-C2-C5: 112.5
C3-C2-C4: 109.2
C3-C2-C5: 108.6
C4-C2-C5: 108.4
C2-C5-C6: 122.8
C2-C5-N12: 114.7
C6-C5-N12: 122.5
C5-C6-C7: 119.0
C6-C7-N8: 120.2
C6-C7-C9: 118.6
N8-C7-C9: 121.1
C7-C9-C10: 118.1

### C[S@](=O)c1cc(-c2ccc(Cl)cc2)no1

bond: length (Å)
C1-S2: 1.797
S2=O3: 1.475
S2-C4: 1.780
C4:C5: 1.350
C5:C6: 1.429
C6-C7: 1.468
C7:C8: 1.398
C8:C9: 1.386
C9:C10: 1.391
C10-Cl11: 1.729
C10:C12: 1.387
C12:C13: 1.389
C6:N14: 1.314
N14:O15: 1.397
O15:C4: 1.341
C13:C7: 1.394
C1-H16: 1.087
C1-H17: 1.089
C1-H18: 1.087
C5-H19: 1.074
C8-H20: 1.080
C9-H21: 1.080
C12-H22: 1.079
C13-H23: 1.081

angle: value (degrees)
C1-S2-O3: 108.0
C1-S2-C4: 95.1
O3-S2-C4: 105.1
S2-C4-C5: 129.0
S2-C4-O15: 119.4
C5-C4-O15: 111.5
C4-C5-C6: 102.9
C5-C6-C7: 128.2
C5-C6-N14: 111.5
C7-C6-N14: 120.4
C6-C7-C8: 120.5
C6-C7-C13: 120.2
C8-C7-C13: 119.2
C7-C8-C9: 120.5

### CC(C)C[C@H](C=O)C(C)C

bond: length (Å)
C1-C2: 1.524
C2-C3: 1.523
C2-C4: 1.530
C4-C5: 1.533
C5-C6: 1.504
C6=O7: 1.207
C5-C8: 1.539
C8-C9: 1.524
C8-C10: 1.526
C1-H11: 1.089
C1-H12: 1.093
C1-H13: 1.090
C2-H14: 1.095
C3-H15: 1.090
C3-H16: 1.090
C3-H17: 1.092
C4-H18: 1.096
C4-H19: 1.092
C5-H20: 1.092
C6-H21: 1.110
C8-H22: 1.096
C9-H23: 1.092
C9-H24: 1.090
C9-H25: 1.088
C10-H26: 1.089
C10-H27: 1.090
C10-H28: 1.091

angle: value (degrees)
C1-C2-C3: 110.6
C1-C2-C4: 111.8
C3-C2-C4: 109.6
C2-C4-C5: 115.0
C4-C5-C6: 108.3
C4-C5-C8: 112.8
C6-C5-C8: 109.0
C5-C6-O7: 125.4
C5-C8-C9: 111.8
C5-C8-C10: 110.6
C9-C8-C10: 109.9

### CC(=O)[C@@H]1CC[C@H](C(N)=O)CC1

bond: length (Å)
C1-C2: 1.509
C2=O3: 1.212
C2-C4: 1.524
C4-C5: 1.526
C5-C6: 1.526
C6-C7: 1.534
C7-C8: 1.516
C8-N9: 1.362
C8=O10: 1.216
C7-C11: 1.524
C11-C12: 1.524
C12-C4: 1.533
C1-H13: 1.090
C1-H14: 1.091
C1-H15: 1.085
C4-H16: 1.097
C5-H17: 1.094
C5-H18: 1.089
C6-H19: 1.091
C6-H20: 1.092
C7-H21: 1.096
N9-H22: 1.003
N9-H23: 1.001
C11-H24: 1.092
C11-H25: 1.091
C12-H26: 1.093
C12-H27: 1.090

angle: value (degrees)
C1-C2-O3: 121.0
C1-C2-C4: 117.3
O3-C2-C4: 121.7
C2-C4-C5: 111.9
C2-C4-C12: 112.6
C5-C4-C12: 110.5
C4-C5-C6: 111.9
C5-C6-C7: 111.4
C6-C7-C8: 109.2
C6-C7-C11: 110.3
C8-C7-C11: 110.8
C7-C8-N9: 115.2
C7-C8-O10: 122.8
N9-C8-O10: 122.0